**Conformers of CO/C=C/[C@@H]1CC[C@@](O[C@H]2CCC[C@H](CCO)C2)(N(C)C)O1, computed (isolated molecules, atoms numbered as in the SMILES, hydrogens last, ±0.4 kJ/mol)**

conformer  shape                                                                                                                                     ΔE (kJ/mol)
1          C1-O2-C3-C4 -1°; C3-C4-C5-C6 -6°; C7-C8-O9-C10 -169°; C8-O9-C10-C11 126°; C13-C14-C15-C16 65°; O9 on C10 axial; C15 on C14 equatorial     0.0
2          C1-O2-C3-C4 -169°; C3-C4-C5-C6 112°; C7-C8-O9-C10 -61°; C8-O9-C10-C11 138°; C13-C14-C15-C16 167°; O9 on C10 axial; C15 on C14 equatorial  0.8
3          C1-O2-C3-C4 174°; C3-C4-C5-C6 113°; C7-C8-O9-C10 76°; C8-O9-C10-C11 155°; C13-C14-C15-C16 67°; O9 on C10 axial; C15 on C14 equatorial     7.6
4          C1-O2-C3-C4 0°; C3-C4-C5-C6 106°; C7-C8-O9-C10 -176°; C8-O9-C10-C11 94°; C13-C14-C15-C16 69°; O9 on C10 axial; C15 on C14 equatorial      11.7
5          C1-O2-C3-C4 -2°; C3-C4-C5-C6 -12°; C7-C8-O9-C10 -166°; C8-O9-C10-C11 117°; C13-C14-C15-C16 176°                                           14.6